Geometry (calculated, gas phase, Å, at the energy minimum)

C=C[C@H](N/C=C\Cc1ccccc1)OC, C13H17NO

32
C=C[C@H](N/C=C\Cc1ccccc1)OC C13H17NO
H 0.5470 0.7720 0.1798
C 0.4687 -1.8172 1.4619
N -0.0347 0.9863 0.9743
H -2.0252 0.8317 1.5820
C -1.1267 1.2729 -1.7635
H 0.0869 0.6538 4.3493
H -1.8032 -1.3351 -2.1029
C -0.2142 0.1043 -2.0687
C -1.4004 0.9532 0.7089
H 2.1180 -2.9191 -2.7920
H 0.0531 -1.5986 0.4758
C 0.4399 0.4142 2.2067
H -0.3285 -3.2517 -2.5898
H 1.5352 0.4060 2.1322
H -0.5160 2.1776 -1.6883
H -0.4293 3.0192 2.4646
C -1.9423 1.0917 -0.5087
H 1.5620 -1.7903 1.3996
C 0.0942 -2.2628 -2.4773
C 1.1623 0.2792 -2.1954
C 1.4703 -2.0773 -2.5926
H 3.0689 -0.6467 -2.5395
C 2.0028 -0.8031 -2.4506
H -1.7994 1.4242 -2.6082
H 0.1526 -2.8093 1.7702
C 0.0251 1.2010 3.4177
H 1.5816 1.2733 -2.0938
H -0.6264 2.9866 4.3075
O -0.0013 -0.9125 2.4413
C -0.3642 2.4725 3.3945
H -3.0196 1.0870 -0.5827
C -0.7372 -1.1831 -2.2121

Rotational constants (GHz): 1.004, 0.391, 0.337

COC(=O)c1ccc2c(C(=O)O)c[nH]c2c1, C11H9NO4

25
COC(=O)c1ccc2c(C(=O)O)c[nH]c2c1 C11H9NO4
H -3.9003 3.6167 -0.0992
C -1.1453 0.7158 -0.1449
O -3.4914 1.0732 0.0894
O 4.1682 -0.7533 -0.3591
H -2.1741 -0.8964 0.8174
C 1.2038 -0.7389 0.1512
C -0.0344 -1.2333 0.6076
H 0.0920 2.2013 -1.0790
H -0.5052 -3.0646 1.5773
H 1.9132 -3.6998 1.4648
C -2.4158 1.4695 -0.2917
C 1.2566 0.5174 -0.4658
C 2.1828 -1.7404 0.4658
C -3.4498 3.4075 -1.0658
C 3.6082 -1.6740 0.1856
H -3.1511 4.3260 -1.5574
O -2.2458 2.6529 -0.9007
C -1.2202 -0.5253 0.4707
H 5.1983 -2.6250 0.3751
C 0.0822 1.2310 -0.6075
H -4.1598 2.8563 -1.6766
H 2.1992 0.9078 -0.8179
O 4.2739 -2.7764 0.6061
C 1.5197 -2.7740 1.0839
N 0.1953 -2.4740 1.1706

Rotational constants (GHz): 1.571, 0.251, 0.216

CC(C)(C)CC(=O)/C=C/Cc1ccccc1, C15H20O

36
CC(C)(C)CC(=O)/C=C/Cc1ccccc1 C15H20O
C -1.9976 0.2586 2.4093
H 0.6185 -1.2563 3.9214
C 0.2500 1.2513 2.9533
H 0.3813 1.7647 -4.1255
C 1.8834 0.6953 -0.5250
C -1.2523 -2.2012 3.4564
H -3.8693 -0.6781 1.9420
H 2.6900 -0.3801 -2.1540
H -0.7181 1.1323 -1.3547
C 1.0801 1.3379 1.7061
H -2.2884 1.2171 1.9980
H -3.2058 -2.8747 2.8714
H 0.2903 -1.8834 -3.3498
H -0.0989 -0.6605 -4.5636
H 0.3283 -0.3355 0.6661
H 2.0810 1.3676 -3.8443
H 1.1819 2.2737 -2.6333
H -1.4382 0.5569 -2.8572
H 1.7906 2.1561 1.6452
C 0.6781 0.1574 -2.7166
C 0.6113 -0.9344 -3.7821
H -0.9570 -3.1560 3.8683
C -2.5156 -2.0436 2.8973
C 1.7203 -0.2838 -1.6643
C -0.7034 0.3233 -2.0855
H 1.4273 -1.2601 -1.2703
C -2.8874 -0.8095 2.3744
H -1.0219 -0.5924 -1.5838
O 2.6816 1.6121 -0.5946
C -0.7280 0.1108 2.9664
H 0.9247 1.1768 3.8106
C 1.0160 0.5005 0.6675
H 1.5862 -1.0840 -4.2476
C 1.1067 1.4709 -3.3654
C -0.3659 -1.1297 3.4887
H -0.2798 2.2000 3.0750

Rotational constants (GHz): 0.846, 0.275, 0.236

CC(C)(C)CC(=O)/C=C\Cc1ccccc1, C15H20O

36
CC(C)(C)CC(=O)/C=C\Cc1ccccc1 C15H20O
O 0.2202 0.6166 -0.5937
H 1.0486 -2.2197 0.8308
C -0.8164 1.0958 2.9124
C 0.8533 -1.1544 0.8621
C 1.1158 -0.7524 -3.0340
H -0.3701 -0.1060 -4.4601
H 0.9328 -1.1889 2.9326
H 2.9955 0.3151 -2.8534
H -2.4869 1.3551 5.8575
H -0.1995 1.0912 4.9658
C -1.9055 1.1858 2.0441
H 1.6439 -1.4455 -5.0157
C -3.4078 1.3979 3.9192
H -0.7663 0.3051 -2.7872
H -0.9414 -1.3602 -3.3605
H 0.7070 1.4941 1.4615
H 2.7201 -2.0360 -3.7468
C -0.3308 -0.4574 -3.4280
C 0.8063 -0.5550 2.0606
C -3.1921 1.3393 2.5453
C -1.0398 1.1557 4.2858
H -4.4091 1.5179 4.3079
C 1.9621 0.5152 -3.1439
H 1.1063 -2.7325 -3.9328
H -1.7300 1.1404 0.9774
H 1.5701 1.3069 -2.5102
H 2.2245 -1.6167 -1.3913
C 1.1901 -1.3353 -1.6215
C 1.6806 -1.8060 -3.9870
H 1.3034 1.2146 3.1070
C 0.5761 0.8966 2.3580
C -2.3285 1.3058 4.7893
H -4.0280 1.4149 1.8638
H 0.6245 -2.2738 -1.5792
H 1.9687 0.8690 -4.1758
C 0.7027 -0.4931 -0.4598

Rotational constants (GHz): 1.369, 0.209, 0.195

O=C(Cc1ncnc2c1CCC2)c1ccccc1, C15H14N2O

32
O=C(Cc1ncnc2c1CCC2)c1ccccc1 C15H14N2O
H -2.0316 2.4995 3.2016
H 1.8399 -0.6199 -1.6916
H 0.6500 3.5840 -0.8069
H -0.7167 4.5916 3.1330
H -2.0045 0.9561 1.2865
H 0.6271 5.1439 1.1303
N -1.5107 -1.4290 0.8367
C -0.6805 2.1850 0.1081
C 0.0677 3.3654 0.0766
C -1.5049 0.0426 -1.1071
N 0.1746 -3.0679 1.2862
H 3.0277 -2.6621 -2.2596
C -0.9513 -2.3994 1.5556
C 0.7719 -2.6944 0.1598
H 0.6747 -1.3237 -2.7870
H 2.8908 -2.8519 0.1642
H 2.0856 -4.3542 -0.2705
C -1.4399 1.8767 1.2381
H -2.5004 0.2441 -0.7190
C -0.7064 3.9185 2.2873
C -1.4473 2.7438 2.3260
C 2.0303 -2.7992 -1.8494
H -1.4726 -2.6825 2.4604
H -1.5719 -0.2601 -2.1508
C 0.0518 4.2295 1.1599
C -0.8841 -1.0604 -0.2931
O 0.1022 1.5321 -2.0213
C 2.0455 -3.2735 -0.3851
C -0.6324 1.2917 -1.0836
C 1.2055 -1.4944 -1.8519
H 1.5183 -3.5443 -2.4588
C 0.2918 -1.6875 -0.6746

Rotational constants (GHz): 0.796, 0.275, 0.238

COC(=O)N[C@]12CC[C@H](N)[C@H]1S[C@H](C)C2, C10H18N2O2S

33
COC(=O)N[C@]12CC[C@H](N)[C@H]1S[C@H](C)C2 C10H18N2O2S
H -1.5490 3.2750 -0.0250
H -0.2765 -1.8173 2.2130
H -2.8005 2.3861 -0.5521
C 1.5312 0.0286 -4.3703
C 1.0623 -0.8885 0.8054
H 1.2955 -1.8723 4.1425
H -2.1875 1.9726 1.8512
H -1.5427 -0.5872 -1.1796
H 0.8284 -0.7528 -4.6477
C -2.3760 0.1287 0.7056
H 1.9704 -2.7172 2.7483
H 0.3654 2.0260 1.0362
H 2.5063 -0.4178 -4.1941
H 2.0289 -0.3803 0.8364
C 0.0432 0.0413 0.1554
H -2.5492 -0.3625 1.6625
H 1.5918 0.7806 -5.1491
C 1.6616 -1.7417 3.1250
H 2.5314 -1.0867 3.1546
H -3.3370 0.2104 0.1968
O 1.1775 -1.2565 -2.1193
N 0.5785 0.6836 -1.0432
C -1.3285 -0.6408 -0.1144
C 0.9555 -0.0663 -2.1153
C 0.5915 -1.1548 2.2242
C -1.7521 1.4943 0.9698
C -0.2774 1.1587 1.1850
S 0.0479 0.4761 2.8391
H 1.1765 -1.8105 0.2389
O 1.0796 0.7214 -3.2070
H 0.0969 1.5373 -1.2894
N -1.8403 2.3287 -0.2370
H -1.3035 -1.6963 0.1536

Rotational constants (GHz): 0.816, 0.393, 0.305